## Computed geometry (gas phase, Å, at the energy minimum)

25
C6H12BClFNO3
O 1.314 2.799 -0.878
H -0.475 -0.688 1.752
H 1.644 0.606 1.198
H 1.272 -0.866 -0.321
H 0.610 -2.902 1.016
C 0.240 -1.212 -0.281
B 1.453 2.714 0.461
C 0.194 -2.702 0.029
H 2.081 3.562 2.070
C -0.455 -0.893 -1.601
N -1.922 -0.616 0.243
O 2.101 3.698 1.119
H -0.355 -1.688 -2.336
F 0.130 0.241 -2.181
H -0.831 -3.067 0.018
H -2.163 0.391 -1.643
H -2.594 -1.327 -1.626
C 0.896 1.404 1.198
C -0.595 -0.400 0.706
C -1.906 -0.584 -1.226
H 0.773 -3.263 -0.703
H 0.807 2.066 -1.243
H -2.585 0.020 0.658
Cl 0.638 1.703 2.987
O -0.273 1.005 0.584
SMILES: C[C@H]1[C@H](F)CN[C@@H]1O[C@H](Cl)B(O)O

25
C6H12BClFNO3
H 2.151 0.906 -2.310
Cl -2.764 0.210 0.222
H -0.860 -2.709 1.004
O -2.926 -1.525 3.082
H 3.410 -0.290 -0.652
C 2.329 -0.371 -0.563
C 1.586 0.132 -1.792
C 0.251 0.678 -1.264
O -0.258 -0.525 0.820
H -3.215 -2.385 3.393
O -1.533 -2.818 1.680
H 2.060 -1.419 -0.397
H -0.003 1.513 0.766
B -2.003 -1.619 2.098
H 2.076 0.298 1.403
H -1.420 0.584 2.101
H -0.084 2.088 -2.863
H -1.038 2.405 -1.412
H 0.690 2.785 -1.438
F 1.389 -0.896 -2.702
C -0.066 2.074 -1.774
C -1.467 -0.278 1.435
C 0.410 0.637 0.262
N 1.819 0.539 0.457
H -0.534 -0.016 -1.554
SMILES: C[C@H]1[C@H](F)CN[C@@H]1O[C@@H](Cl)B(O)O

25
C6H12BClFNO3
O -1.316 -3.568 0.829
H -1.030 -0.447 1.439
F 2.625 1.682 -0.973
B -2.017 -2.438 1.062
C 1.481 1.893 -0.200
O -0.383 -1.260 -0.318
C 0.704 -0.325 -0.334
C 1.687 1.251 1.158
C 0.096 1.234 -2.267
H -0.531 -3.361 0.314
H 1.385 -0.781 -1.053
N 1.294 -0.156 0.976
H -0.560 1.394 -0.228
H -3.663 -1.690 1.742
H 2.061 -0.790 1.131
O -3.193 -2.526 1.723
H -0.176 2.257 -2.520
C 0.334 1.091 -0.778
Cl -2.756 -0.022 -0.109
C -1.396 -1.038 0.598
H -0.716 0.580 -2.579
H 1.309 2.967 -0.167
H 1.048 1.738 1.898
H 2.721 1.345 1.482
H 0.992 0.971 -2.826
SMILES: C[C@H]1[C@H](O[C@@H](Cl)B(O)O)NC[C@H]1F